# Calculated geometry and vibrations (isolated molecules, Å, at the energy minimum)

## CC(=O)CC[SiH2]c1ccc(Cl)cc1, C10H13ClOSi

26
CC(=O)CC[SiH2]c1ccc(Cl)cc1 C10H13ClOSi
O 1.9218 1.4805 0.2801
H 0.6792 3.5378 -0.5087
Cl -2.8972 -0.9716 -3.7195
H 2.7878 -1.2970 0.4521
C 0.8343 1.7955 0.7176
H -0.7956 0.7069 1.4991
H 0.0032 1.7331 2.6597
C 0.1859 -1.3238 -0.4214
H 1.9698 0.1943 2.7319
H 0.4948 -0.6658 3.1271
C -1.0712 -1.9306 -0.3069
C -2.0262 -1.8283 -1.3126
C 1.0244 -0.1608 2.3174
H -0.3862 3.5561 0.9251
Si 1.4200 -1.4321 0.9804
H -0.2588 0.0475 -3.5189
C 0.4605 -0.6119 -1.5957
C 0.0465 2.9391 0.1388
C 0.1921 1.0261 1.8462
C -0.4795 -0.5004 -2.6145
H 1.4212 -0.1290 -1.7166
H -1.3147 -2.5043 0.5793
H -2.9929 -2.3006 -1.2165
H -0.7784 2.5272 -0.4458
C -1.7180 -1.1081 -2.4585
H 1.2770 -2.7794 1.5810

Harmonic vibrations (cm^-1): 19, 36, 53, 69, 91, 102, 135, 172, 206, 264, 301, 311, 351, 405, 432, 460, 501, 528, 544, 600, 638, 659, 691, 722, 753, 771, 821, 836, 854, 863, 889, 968, 972, 976, 993, 1022, 1037, 1047, 1109, 1118, 1140, 1169, 1189, 1208, 1227, 1284, 1303, 1332, 1382, 1406, 1410, 1450, 1459, 1473, 1487, 1520, 1598, 1626, 1766, 2217, 2271, 3020, 3041, 3044, 3057, 3095, 3114, 3163, 3163, 3184, 3207, 3208
Zero-point energy: 126.6 kcal/mol
Entropy at 298.15 K (vibrations below 60 cm^-1 counted as 60): 504.5 J/(mol K)
Rotational constants (GHz): 1.030, 0.356, 0.305

## CC(=O)CC[SiH2]c1ccc(F)cc1, C10H13FOSi

26
CC(=O)CC[SiH2]c1ccc(F)cc1 C10H13FOSi
H -0.1856 -0.8887 3.4272
C 0.7478 -0.5142 1.5096
H 2.9304 0.8649 -0.3602
H 1.2851 1.9025 -2.4484
H 1.1568 0.4403 1.8131
C -0.5179 2.0453 -0.2896
C -0.5316 -2.4583 2.0210
C -1.8258 2.3432 0.3919
H -0.7481 -3.9290 0.4869
H -1.6726 3.0553 1.1965
H -1.2078 1.8323 -2.2772
O 0.5448 2.3843 0.1889
C 0.4332 -2.2258 -0.1419
C -0.3269 -2.9709 0.7534
H -2.2198 1.4123 0.8039
F -1.2617 -3.1697 2.8958
H 0.6071 -2.6284 -1.1323
C 0.9809 -0.9856 0.2110
H -2.5598 2.7223 -0.3177
H 0.6592 0.3996 -3.0972
C -0.5816 1.2667 -1.5809
H 2.6901 -0.9695 -1.8847
C 0.7904 0.9684 -2.1748
H -1.1321 0.3435 -1.3734
Si 1.9523 0.0027 -1.0438
C -0.0067 -1.2435 2.4228

Harmonic vibrations (cm^-1): 16, 34, 58, 71, 92, 99, 152, 188, 212, 279, 332, 370, 407, 414, 438, 460, 519, 546, 597, 619, 639, 665, 691, 723, 771, 824, 833, 839, 847, 862, 890, 966, 968, 976, 990, 1022, 1037, 1047, 1108, 1131, 1169, 1186, 1190, 1228, 1266, 1293, 1303, 1333, 1382, 1405, 1418, 1450, 1458, 1474, 1487, 1539, 1625, 1641, 1767, 2216, 2272, 3020, 3042, 3042, 3057, 3093, 3115, 3163, 3165, 3185, 3211, 3212
Zero-point energy: 127.4 kcal/mol
Entropy at 298.15 K (vibrations below 60 cm^-1 counted as 60): 494.7 J/(mol K)
Rotational constants (GHz): 1.063, 0.462, 0.382

## CC(=O)CC[SiH2]c1ccc(N)cc1, C10H15NOSi

28
CC(=O)CC[SiH2]c1ccc(N)cc1 C10H15NOSi
C 0.2141 -1.2265 -0.3691
C 0.1243 2.4131 1.6551
C -2.0346 -1.0540 0.5523
H 3.6754 0.3907 0.4868
H 2.5959 -2.1538 -1.2778
H -2.6892 -1.0374 1.4151
H -0.2708 -1.2867 1.7268
C -0.6644 -1.1993 0.7220
H 2.4025 2.4829 -0.0247
H -0.1003 2.4343 2.7170
H -2.1297 -0.8677 -2.8274
C 1.8962 1.5134 0.0287
Si 2.0607 -1.3480 -0.1540
H 2.3755 -2.0406 1.1086
C -0.3536 -1.1069 -1.6447
C -2.5803 -0.9312 -0.7274
H 0.3782 3.4100 1.2977
C 2.8598 0.3624 -0.2378
H 0.2833 -1.1386 -2.5212
H 1.1018 1.5519 -0.7224
H 3.3065 0.4932 -1.2249
H -4.5186 -1.0787 -0.1482
O 1.5666 0.6018 2.2016
C -1.7214 -0.9586 -1.8284
N -3.9490 -0.7262 -0.8992
H -4.3031 -1.0148 -1.7958
C 1.2348 1.4345 1.3836
H -0.7604 2.0807 1.1078

Harmonic vibrations (cm^-1): 23, 47, 62, 70, 90, 119, 152, 178, 213, 275, 300, 329, 371, 382, 406, 439, 460, 514, 539, 596, 615, 637, 646, 668, 694, 730, 772, 820, 832, 840, 844, 864, 891, 963, 966, 975, 986, 1020, 1034, 1047, 1090, 1139, 1145, 1167, 1187, 1209, 1225, 1300, 1302, 1310, 1362, 1381, 1404, 1447, 1450, 1459, 1474, 1487, 1545, 1614, 1647, 1669, 1767, 2212, 2262, 3016, 3039, 3044, 3057, 3096, 3113, 3152, 3160, 3164, 3172, 3182, 3567, 3670
Zero-point energy: 143.1 kcal/mol
Entropy at 298.15 K (vibrations below 60 cm^-1 counted as 60): 501.3 J/(mol K)
Rotational constants (GHz): 1.066, 0.487, 0.401

## CC(=O)C[SiH2]S(C)(=O)=O, C4H10O3SSi

19
CC(=O)C[SiH2]S(C)(=O)=O C4H10O3SSi
H -1.0080 0.1436 2.0558
O -2.0284 1.2427 -2.2009
O 1.7127 -0.3902 0.3744
H 0.3658 -2.0201 2.7089
C 0.8056 -0.6239 1.1493
H 1.2614 -2.7004 1.3176
O -1.4387 -0.7884 -0.8717
H 1.1166 -0.2901 -1.9389
Si -0.3733 1.7255 0.2659
C 0.4859 -2.0067 1.6263
H -1.5237 2.5972 0.5463
H -0.4679 -2.2941 1.1806
H 0.8035 2.4997 -0.1531
H 0.4727 1.0134 2.4574
H 0.6583 1.1478 -2.9189
C -0.0655 0.5090 1.6492
C 0.3292 0.1976 -2.5070
S -1.0574 0.4879 -1.4453
H -0.0491 -0.4506 -3.2962

Harmonic vibrations (cm^-1): 58, 66, 96, 100, 151, 162, 190, 207, 242, 334, 344, 362, 436, 472, 501, 555, 585, 627, 673, 756, 787, 830, 856, 947, 970, 976, 982, 1002, 1134, 1155, 1167, 1289, 1318, 1343, 1394, 1428, 1452, 1466, 1473, 1485, 1751, 2281, 2297, 3041, 3044, 3052, 3112, 3120, 3159, 3165, 3177
Zero-point energy: 88.0 kcal/mol
Entropy at 298.15 K (vibrations below 60 cm^-1 counted as 60): 449.0 J/(mol K)
Rotational constants (GHz): 1.876, 0.888, 0.795

## CC(=O)C[SiH2][N+](=O)[O-], C3H7NO3Si

15
CC(=O)C[SiH2][N+](=O)[O-] C3H7NO3Si
O 1.1325 1.3641 3.5564
H 1.2979 -0.5132 -0.3544
H -1.4418 -0.5158 -3.0840
H 0.5753 2.2761 0.7460
C -0.7496 -0.9362 -2.3618
H 0.2342 -1.0634 -2.8135
C -0.6418 -0.0420 -1.1657
H -1.2854 1.0548 1.8109
C 0.2630 -0.4123 -0.0226
Si 0.0346 0.9906 1.1852
O 1.8137 -0.4647 2.5980
H -0.0117 -1.3790 0.4035
H -1.0875 -1.9243 -2.0492
N 1.1363 0.5644 2.6212
O -1.2696 1.0009 -1.0700

Harmonic vibrations (cm^-1): 24, 52, 86, 101, 133, 140, 256, 357, 402, 445, 448, 531, 570, 759, 773, 802, 824, 843, 867, 938, 975, 978, 1162, 1163, 1304, 1391, 1403, 1417, 1470, 1484, 1515, 1732, 2321, 2342, 3048, 3060, 3105, 3120, 3168
Zero-point energy: 65.1 kcal/mol
Entropy at 298.15 K (vibrations below 60 cm^-1 counted as 60): 417.3 J/(mol K)
Rotational constants (GHz): 4.801, 0.821, 0.714

## CC(=O)C[SiH2]c1ccco1, C7H10O2Si

20
CC(=O)C[SiH2]c1ccco1 C7H10O2Si
H 1.7958 -2.1861 0.0659
H -2.4397 -1.7166 0.8585
O -0.7060 0.3269 -2.9893
Si -1.3654 -1.2936 -0.0593
C 0.1978 -0.9556 0.8752
H -0.4621 2.7356 -1.1206
C -1.9151 0.2701 -0.9483
H 0.8934 2.0190 -2.0258
H 1.5721 0.8609 3.1156
H -1.0582 -2.3606 -1.0258
C 1.4337 0.1372 2.3337
C -0.8328 0.7712 -1.8681
C 1.4724 -1.4258 0.7557
H 0.5150 1.4876 -0.3639
O 0.1721 0.0165 1.8526
C 0.0975 1.8198 -1.3154
C 2.2751 -0.7176 1.7028
H -2.7984 0.0258 -1.5389
H -2.1750 1.0148 -0.1942
H 3.3279 -0.8296 1.8895

Harmonic vibrations (cm^-1): 28, 48, 60, 98, 123, 158, 192, 275, 378, 441, 511, 522, 580, 605, 641, 701, 704, 765, 791, 841, 847, 874, 891, 900, 918, 954, 974, 1026, 1030, 1098, 1131, 1145, 1165, 1191, 1238, 1263, 1395, 1400, 1445, 1472, 1485, 1499, 1595, 1761, 2256, 2279, 3041, 3052, 3112, 3119, 3164, 3254, 3267, 3288
Zero-point energy: 95.8 kcal/mol
Entropy at 298.15 K (vibrations below 60 cm^-1 counted as 60): 437.9 J/(mol K)
Rotational constants (GHz): 1.884, 0.772, 0.676